**Computed conformers (gas phase, atoms numbered as in the SMILES, hydrogens last, machine-learned potential, ±0.4 kJ/mol)**

COC(=O)[C@@H]1[C@H](Cc2ccnnn2)CCC[C@H]1C

conformer	shape	energy above the lowest (kJ/mol)
1	C1-O2-C3-O4 -2°; O2-C3-C5-C6 -81°; C5-C6-C7-C8 176°; C6-C7-C8-C9 114°; C3 on C5 equatorial; C7 on C6 axial; C18 on C17 equatorial	0.00
2	C1-O2-C3-O4 0°; O2-C3-C5-C6 -75°; C5-C6-C7-C8 176°; C6-C7-C8-C9 -75°; C3 on C5 equatorial; C7 on C6 axial; C18 on C17 equatorial	0.50
3	C1-O2-C3-O4 1°; O2-C3-C5-C6 -163°; C5-C6-C7-C8 51°; C6-C7-C8-C9 -110°; C3 on C5 axial; C7 on C6 equatorial; C18 on C17 axial	1.38
4	C1-O2-C3-O4 1°; O2-C3-C5-C6 -114°; C5-C6-C7-C8 64°; C6-C7-C8-C9 -118°; C3 on C5 axial; C7 on C6 equatorial; C18 on C17 axial	3.78

COC(=O)[C@@H]1[C@@H](C)CO[C@@H]2CCCC[C@@]12O

conformer	shape	energy above the lowest (kJ/mol)
1	C1-O2-C3-O4 -1°; O2-C3-C5-C6 -106°; C14-C15-O16-H36 80°; C3 on C5 equatorial; C7 on C6 equatorial; C11 on C10 equatorial; C14 on C15 equatorial; O16 on C15 axial; O9 on C10 equatorial; O16 on C15 axial; C5 on C15 equatorial; hydrogen bond O16-H···O4 1.97 Å	0.00
2	C1-O2-C3-O4 2°; O2-C3-C5-C6 -150°; C14-C15-O16-H36 -162°; C3 on C5 equatorial; C7 on C6 equatorial; C11 on C10 equatorial; C14 on C15 equatorial; O16 on C15 axial; O9 on C10 equatorial; O16 on C15 axial; C5 on C15 equatorial	3.64
3	C1-O2-C3-O4 -2°; O2-C3-C5-C6 33°; C14-C15-O16-H36 -160°; C3 on C5 equatorial; C7 on C6 equatorial; C11 on C10 equatorial; C14 on C15 equatorial; O16 on C15 axial; O9 on C10 equatorial; O16 on C15 axial; C5 on C15 equatorial; hydrogen bond O16-H···O9 2.30 Å	4.37
4	C1-O2-C3-O4 -1°; O2-C3-C5-C6 -104°; C14-C15-O16-H36 78°; hydrogen bond O16-H···O4 1.96 Å	25.08

COC(=O)[C@@H]1[C@@H](C)CO[C@H]2CCCC[C@@]21O

conformer	shape	energy above the lowest (kJ/mol)
1	C1-O2-C3-O4 2°; O2-C3-C5-C6 -138°; C14-C15-O16-H36 144°; hydrogen bond O16-H···O9 2.14 Å	0.00
2	C1-O2-C3-O4 -2°; O2-C3-C5-C6 48°; C14-C15-O16-H36 146°; hydrogen bond O16-H···O9 2.16 Å	4.88
3	C1-O2-C3-O4 -1°; O2-C3-C5-C6 -100°; C14-C15-O16-H36 157°; hydrogen bond O16-H···O9 2.28 Å	12.52

COC(=O)[C@@H]1[C@@H](C)NC[C@@]1(CC1CCCC1)S(N)(=O)=O

conformer	shape	energy above the lowest (kJ/mol)
1	C1-O2-C3-O4 1°; O2-C3-C5-C6 -113°; C9-C10-C11-C12 163°; C10-C11-C12-C13 66°; C9-C10-S17-N18 -70°; hydrogen bond N8-H···O19 2.26 Å	0.00
2	C1-O2-C3-O4 3°; O2-C3-C5-C6 -130°; C9-C10-C11-C12 177°; C10-C11-C12-C13 -99°; C9-C10-S17-N18 54°; hydrogen bond N18-H···N8 2.19 Å	3.30
3	C1-O2-C3-O4 3°; O2-C3-C5-C6 -158°; C9-C10-C11-C12 -48°; C10-C11-C12-C13 90°; C9-C10-S17-N18 54°	6.01
4	C1-O2-C3-O4 0°; O2-C3-C5-C6 -7°; C9-C10-C11-C12 72°; C10-C11-C12-C13 -67°; C9-C10-S17-N18 -166°; hydrogen bond N18-H···O4 2.09 Å	9.79